Bond dissociation enthalpies, calculated (isolated molecules, 298.15 K, from a machine-learned potential, ±0.5 kcal/mol)

**CC#CC1NC1c1ccc(C#N)cc1**

{"bond": "C-H", "radicals_formed": "[CH2]C#CC1NC1c1ccc(C#N)cc1 + hydrogen atom, [H]", "bond_dissociation_enthalpy_kcal_per_mol": 90.4}
{"bond": "C-H", "radicals_formed": "CC#CC1N[C]1c1ccc(C#N)cc1 + hydrogen atom, [H]", "bond_dissociation_enthalpy_kcal_per_mol": 96.3}
{"bond": "N-H", "radicals_formed": "CC#CC1[N]C1c1ccc(C#N)cc1 + hydrogen atom, [H]", "bond_dissociation_enthalpy_kcal_per_mol": 97.1}
{"bond": "C-H", "radicals_formed": "CC#C[C]1NC1c1ccc(C#N)cc1 + hydrogen atom, [H]", "bond_dissociation_enthalpy_kcal_per_mol": 98.3}
{"bond": "C-C", "radicals_formed": "CC#CC1[CH]N1 + N#Cc1cc[c]cc1", "bond_dissociation_enthalpy_kcal_per_mol": 111.4}
{"bond": "C-H", "radicals_formed": "CC#CC1NC1c1c[c]c(C#N)cc1 + hydrogen atom, [H]", "bond_dissociation_enthalpy_kcal_per_mol": 114.3}
{"bond": "C-H", "radicals_formed": "CC#CC1NC1c1[c]cc(C#N)cc1 + hydrogen atom, [H]", "bond_dissociation_enthalpy_kcal_per_mol": 114.3}
{"bond": "C-C", "radicals_formed": "methyl radical, [CH3] + [C]#CC1NC1c1ccc(C#N)cc1", "bond_dissociation_enthalpy_kcal_per_mol": 124.8}
{"bond": "C-C", "radicals_formed": "[C]#CC + N#Cc1ccc(C2[CH]N2)cc1", "bond_dissociation_enthalpy_kcal_per_mol": 131.0}
{"bond": "C-C", "radicals_formed": "CC#CC1NC1c1cc[c]cc1 + [C]#N", "bond_dissociation_enthalpy_kcal_per_mol": 134.4}

**CC(=O)C1NC1CF**

{"bond": "C-C", "radicals_formed": "methyl radical, [CH3] + O=[C]C1NC1CF", "bond_dissociation_enthalpy_kcal_per_mol": 87.8}
{"bond": "C-C", "radicals_formed": "acetyl radical, C[C]=O + FCC1[CH]N1", "bond_dissociation_enthalpy_kcal_per_mol": 92.2}
{"bond": "C-H", "radicals_formed": "[CH2]C(=O)C1NC1CF + hydrogen atom, [H]", "bond_dissociation_enthalpy_kcal_per_mol": 96.3}
{"bond": "C-C", "radicals_formed": "CC(=O)C1[CH]N1 + [CH2]F", "bond_dissociation_enthalpy_kcal_per_mol": 98.0}
{"bond": "C-H", "radicals_formed": "CC(=O)C1NC1[CH]F + hydrogen atom, [H]", "bond_dissociation_enthalpy_kcal_per_mol": 98.4}
{"bond": "N-H", "radicals_formed": "CC(=O)C1[N]C1CF + hydrogen atom, [H]", "bond_dissociation_enthalpy_kcal_per_mol": 99.2}
{"bond": "C-H", "radicals_formed": "CC(=O)[C]1NC1CF + hydrogen atom, [H]", "bond_dissociation_enthalpy_kcal_per_mol": 102.9}
{"bond": "C-H", "radicals_formed": "CC(=O)C1N[C]1CF + hydrogen atom, [H]", "bond_dissociation_enthalpy_kcal_per_mol": 104.9}
{"bond": "C-F", "radicals_formed": "[CH2]C1NC1C(C)=O + fluorine atom, [F]", "bond_dissociation_enthalpy_kcal_per_mol": 109.5}

**CC(=O)CC1NC1C(C)(C)C**

{"bond": "C-C", "radicals_formed": "acetyl radical, C[C]=O + [CH2]C1NC1C(C)(C)C", "bond_dissociation_enthalpy_kcal_per_mol": 79.8}
{"bond": "C-C", "radicals_formed": "methyl radical, [CH3] + CC(C)(C)C1NC1C[C]=O", "bond_dissociation_enthalpy_kcal_per_mol": 84.7}
{"bond": "C-C", "radicals_formed": "C[C](C)C1NC1CC(C)=O + methyl radical, [CH3]", "bond_dissociation_enthalpy_kcal_per_mol": 85.1}
{"bond": "C-H", "radicals_formed": "CC(=O)[CH]C1NC1C(C)(C)C + hydrogen atom, [H]", "bond_dissociation_enthalpy_kcal_per_mol": 87.5}
{"bond": "C-C", "radicals_formed": "[CH2]C(C)=O + CC(C)(C)C1[CH]N1", "bond_dissociation_enthalpy_kcal_per_mol": 89.7}
{"bond": "C-C", "radicals_formed": "CC(=O)CC1[CH]N1 + tert-butyl radical, C[C](C)C", "bond_dissociation_enthalpy_kcal_per_mol": 92.9}
{"bond": "N-H", "radicals_formed": "CC(=O)CC1[N]C1C(C)(C)C + hydrogen atom, [H]", "bond_dissociation_enthalpy_kcal_per_mol": 94.3}
{"bond": "C-H", "radicals_formed": "[CH2]C(=O)CC1NC1C(C)(C)C + hydrogen atom, [H]", "bond_dissociation_enthalpy_kcal_per_mol": 96.3}
{"bond": "C-H", "radicals_formed": "CC(=O)C[C]1NC1C(C)(C)C + hydrogen atom, [H]", "bond_dissociation_enthalpy_kcal_per_mol": 101.2}
{"bond": "C-H", "radicals_formed": "[CH2]C(C)(C)C1NC1CC(C)=O + hydrogen atom, [H]", "bond_dissociation_enthalpy_kcal_per_mol": 101.9}
{"bond": "C-H", "radicals_formed": "CC(=O)CC1N[C]1C(C)(C)C + hydrogen atom, [H]", "bond_dissociation_enthalpy_kcal_per_mol": 102.3}